Isomers (calculated, isolated molecules, 298.15 K)

C6H10O2Si (±0.018 eV)

isomer	relative enthalpy (eV)
CC#C[C@H](O)C(=O)C[SiH3]	1.181
C#CCCC(=O)[C@H](O)[SiH3]	1.432
C#CCC[C@H]([SiH3])C(=O)O	0.509
CC#CCC(=O)OC[SiH3]	1.064
CC(=O)/C=C/C(=O)C[SiH3]	0.000
CC#CC[SiH2]C(=O)OC	0.800
C=C(/C=C/[SiH3])OC(C)=O	0.237
C#CC[SiH2]COC(C)=O	0.655

C11H15NO4 (±0.011 eV)

isomer	relative enthalpy (eV)
CCOC(=O)[C@H]1[C@@H](C#N)CC[C@H]1C(=O)OC	0.063
CCOC(=O)[C@@H]1[C@H](C(=O)OC)CC[C@H]1C#N	0.006
CCOC(=O)[C@H]1[C@H](C#N)CC[C@@H]1C(=O)OC	0.024
CCOC(=O)[C@H]1[C@H](C(=O)OC)CC[C@H]1C#N	0.000

C12H11NO2 (±0.03 eV)

isomer	relative enthalpy (eV)
C=C[C@]1(C=O)Cc2cccc(/C=N/O)c21	3.748
COC(=O)Cc1ccnc2ccccc12	0.000
COc1cccc2c(/C=N/O)cccc12	2.100
O=Cc1ccccc1[C@H](O)c1ccc[nH]1	0.789
C[C@H](c1cccc2ccccc12)[N+](=O)[O-]	2.581

C6H7FO2 (±0.008 eV)

isomer	relative enthalpy (eV)
C=C/C=C(/CF)C(=O)O	0.000
C=C/C=C(\CF)C(=O)O	0.009